# Acidities (computed, isolated molecules, 298.15 K, ±0.5 kcal/mol)

## CSNC(O)C(=O)O

ion formed: atom; deprotonation enthalpy (kcal/mol)
- CSNC(O)C(=O)[O-]: O; 328.5
- CS[N-]C(O)C(=O)O: N; 346.8
- CSN[C-](O)C(=O)O: C; 364.5

## N#CC(N)C(=O)O

- N#CC(N)C(=O)[O-]: O; 325.5
- N#C[C-](N)C(=O)O: C; 337.1

## N#CNC(CN)C(=O)O

- N#CNC(CN)C(=O)[O-]: O; 323.2
- N#C[N-]C(CN)C(=O)O: N; 333.7
- N#CN[C-](CN)C(=O)O: C; 355.4